**Calculated enthalpies of homolysis (isolated molecules, 298.15 K, ±2 kJ/mol)**

**O=C1CC(Cc2ccccc2)CN1C1CC1**

| bond | radicals formed | enthalpy of homolysis (kJ/mol) |
| --- | --- | --- |
| C-H | O=C1CC(Cc2cc[c]cc2)CN1C1CC1 + [H] | 473 |
| C-H | O=C1CC(Cc2c[c]ccc2)CN1C1CC1 + [H] | 471 |
| C-H | O=C1CC(Cc2[c]cccc2)CN1C1CC1 + [H] | 469 |
| C-H | O=C1CC(Cc2ccccc2)CN1C1[CH]C1 + [H] | 457 |
| C-C | [CH2]C1CC(=O)N(C2CC2)C1 + [c]1ccccc1 | 434 |
| C-N | O=C1CC(Cc2ccccc2)C[N]1 + [CH]1CC1 | 432 |
| C-H | O=C1CC(Cc2ccccc2)CN1[C]1CC1 + [H] | 423 |
| C-H | O=C1C[C](Cc2ccccc2)CN1C1CC1 + [H] | 406 |
| C-H | O=C1[CH]C(Cc2ccccc2)CN1C1CC1 + [H] | 395 |
| C-H | O=C1CC(Cc2ccccc2)[CH]N1C1CC1 + [H] | 385 |
| C-H | O=C1CC([CH]c2ccccc2)CN1C1CC1 + [H] | 373 |
| C-C | O=C1C[CH]CN1C1CC1 + [CH2]c1ccccc1 | 321 |

**C=Cc1cccc(CCC#N)c1**

| bond | radicals formed | enthalpy of homolysis (kJ/mol) |
| --- | --- | --- |
| C-C | [CH2]Cc1cccc(C=C)c1 + [C]#N | 509 |
| C-C | [CH]=C + N#CCCc1c[c]ccc1 | 486 |
| C-H | C=Cc1[c]ccc(CCC#N)c1 + [H] | 472 |
| C-H | C=Cc1cc[c]c(CCC#N)c1 + [H] | 472 |
| C-H | C=Cc1c[c]cc(CCC#N)c1 + [H] | 472 |
| C-H | C=Cc1[c]c(CCC#N)ccc1 + [H] | 471 |
| C-H | [CH]=Cc1cccc(CCC#N)c1 + [H] | 466 |
| C-C | C=Cc1c[c]ccc1 + [CH2]CC#N | 436 |
| C-H | C=[C]c1cccc(CCC#N)c1 + [H] | 433 |
| C-H | C=Cc1cccc(C[CH]C#N)c1 + [H] | 392 |
| C-H | C=Cc1cccc([CH]CC#N)c1 + [H] | 376 |
| C-C | [CH2]c1cccc(C=C)c1 + [CH2]C#N | 299 |